Computed acidities (isolated molecules, 298.15 K, machine-learned potential, ±0.5 kcal/mol)

COC1CN(O)CCO1

ion formed	atom	deprotonation enthalpy (kcal/mol)
COC1CN([O-])CCO1	O	370.9

OCC1C=C1c1ccc(Cl)cc1

ion formed	atom	deprotonation enthalpy (kcal/mol)
[O-]CC1C=C1c1ccc(Cl)cc1	O	369.0

COc1nnccc1O

ion formed	atom	deprotonation enthalpy (kcal/mol)
COc1nnccc1[O-]	O	336.7